Calculated positions (Å), relaxed molecules. Atoms in the order of the SMILES, hydrogens last

atom	x (Å)	y (Å)	z (Å)
C1	-2.122	0.871	1.873
O2	-1.192	1.822	1.320
S3	0.331	1.516	1.580
O4	1.019	2.648	1.082
O5	0.498	1.050	2.906
O6	0.584	0.293	0.650
C7	0.651	0.582	-0.828
N8	0.676	-0.613	-1.544
C9	1.872	-1.414	-1.337
C10	-0.544	-1.393	-1.452
H11	-1.922	-0.122	1.476
H12	-2.042	0.865	2.956
H13	-3.101	1.215	1.558
H14	1.559	1.159	-0.970
H15	-0.234	1.167	-1.066
H16	1.920	-2.186	-2.101
H17	1.887	-1.891	-0.351
H18	2.752	-0.780	-1.429
H19	-0.663	-1.869	-0.472
H20	-0.530	-2.171	-2.213
H21	-1.402	-0.749	-1.636

SMILES: COS(=O)(=O)OCN(C)C

---

atom	x (Å)	y (Å)	z (Å)
C1	-4.284	2.818	0.376
C2	-3.501	1.947	0.079
N3	-2.712	0.937	-0.325
C4	-1.549	0.813	0.211
C5	-0.669	-0.261	-0.194
C6	0.543	-0.418	0.354
C7	1.480	-1.516	-0.018
C8	2.875	-1.010	-0.286
O9	3.297	0.075	0.009
O10	3.626	-1.951	-0.890
H11	-4.961	3.588	0.644
H12	-1.194	1.504	0.977
H13	-1.039	-0.929	-0.960
H14	0.885	0.280	1.108
H15	1.128	-2.076	-0.882
H16	1.572	-2.235	0.802
H17	4.505	-1.567	-1.006

SMILES: C#C/N=C/C=C/CC(=O)O

---

atom	x (Å)	y (Å)	z (Å)
N1	2.611	0.934	-2.653
C2	3.070	0.934	-1.387
C3	2.419	0.437	-0.305
C4	1.118	-0.178	-0.437
O5	0.500	-0.310	-1.484
O6	0.635	-0.614	0.743
C7	-0.658	-1.240	0.688
C8	-1.770	-0.248	0.566
C9	-3.068	-0.564	1.255
C10	-2.179	0.525	1.786
H11	3.169	1.293	-3.398
H12	1.713	0.509	-2.830
H13	4.045	1.382	-1.251
H14	2.875	0.493	0.668
H15	-0.672	-1.948	-0.138
H16	-0.734	-1.778	1.632
H17	-1.830	0.260	-0.385
H18	-3.123	-1.484	1.820
H19	-3.984	-0.281	0.759
H20	-1.637	0.331	2.699
H21	-2.496	1.548	1.652

SMILES: N/C=C\C(=O)OCC1CC1

---

atom	x (Å)	y (Å)	z (Å)
N1	2.107	1.786	-0.242
C2	0.801	1.774	-0.912
C3	0.256	0.360	-1.040
C4	-0.194	-0.275	0.278
N5	0.930	-0.537	1.126
O6	-1.133	0.580	0.929
C7	-0.868	-1.601	-0.018
C8	-1.875	-2.156	0.876
O9	-2.255	-1.516	-0.356
H10	2.796	1.325	-0.822
H11	2.425	2.738	-0.114
H12	0.835	2.224	-1.911
H13	0.111	2.361	-0.309
H14	-0.612	0.382	-1.703
H15	1.001	-0.290	-1.507
H16	1.520	0.286	1.177
H17	0.609	-0.782	2.053
H18	-1.976	0.451	0.475
H19	-0.291	-2.277	-0.639
H20	-2.040	-3.225	0.893
H21	-2.146	-1.607	1.768

SMILES: NCC[C@@](N)(O)[C@H]1CO1

---

atom	x (Å)	y (Å)	z (Å)
C1	-0.930	-1.216	1.685
Si2	0.523	-0.672	0.652
C3	1.464	0.688	1.523
C4	1.659	-2.099	0.281
C5	-0.114	0.061	-0.973
Br6	-0.998	-1.376	-1.992
C7	-1.070	1.232	-0.811
C8	-1.491	1.899	-2.104
Cl9	-0.084	2.617	-2.948
H10	-1.533	-1.955	1.157
H11	-0.587	-1.665	2.619
H12	-1.574	-0.373	1.943
H13	1.927	0.306	2.435
H14	2.259	1.088	0.892
H15	0.813	1.516	1.808
H16	1.123	-2.918	-0.197
H17	2.471	-1.795	-0.382
H18	2.106	-2.476	1.202
H19	0.720	0.353	-1.611
H20	-0.586	1.978	-0.175
H21	-1.975	0.901	-0.296
H22	-1.937	1.189	-2.794
H23	-2.184	2.713	-1.917

SMILES: C[Si](C)(C)[C@@H](Br)CCCl

---

atom	x (Å)	y (Å)	z (Å)
C1	0.016	-3.314	0.109
C2	-0.504	-2.331	-0.356
C3	-1.102	-1.126	-0.931
C4	-0.054	-0.204	-1.498
C5	1.029	0.309	-0.587
C6	0.476	0.799	0.702
C7	0.586	0.383	1.987
C8	-0.228	1.265	2.770
C9	-0.773	2.144	1.896
O10	-0.357	1.877	0.628
N11	-0.175	0.064	-2.740
O12	0.836	0.924	-3.199
H13	0.460	-4.189	0.514
H14	-1.795	-1.390	-1.727
H15	-1.660	-0.601	-0.153
H16	1.587	1.093	-1.094
H17	1.715	-0.511	-0.369
H18	1.167	-0.455	2.330
H19	-0.384	1.246	3.833
H20	-1.437	2.980	2.006
H21	0.595	1.036	-4.121

SMILES: C#CC/C(Cc1ccco1)=N/O

---

atom	x (Å)	y (Å)	z (Å)
O1	-2.281	-1.699	0.337
C2	-1.959	-0.835	1.114
C3	-0.726	0.016	0.948
C4	-0.223	0.042	-0.477
N5	-1.122	0.814	-1.404
O6	-2.133	1.211	-0.883
C7	1.147	0.649	-0.604
C8	2.340	-0.188	-0.492
O9	1.895	0.297	-1.760
H10	-2.552	-0.649	2.025
H11	0.045	-0.405	1.600
H12	-0.937	1.022	1.314
H13	-0.202	-0.961	-0.911
H14	1.225	1.697	-0.327
H15	2.218	-1.255	-0.344
H16	3.265	0.243	-0.136

SMILES: O=CC[C@@H](N=O)[C@H]1CO1

---

atom	x (Å)	y (Å)	z (Å)
O1	0.030	1.581	2.123
N2	0.848	0.769	1.736
O3	1.733	0.250	2.395
C4	0.766	0.323	0.319
O5	0.249	1.263	-0.565
C6	-0.569	0.142	-0.236
C7	-0.804	-0.844	-1.346
F8	0.369	-1.222	-1.900
F9	-1.394	-1.941	-0.818
H10	1.638	-0.246	0.038
H11	-1.424	0.369	0.388
H12	-1.442	-0.446	-2.133

SMILES: O=[N+]([O-])[C@@H]1O[C@H]1C(F)F